**Enthalpies of isomers (calculated, gas phase, 298.15 K)**

C8H15N5 (±0.02 eV):

isomer                       relative enthalpy (eV)
CN(C)CN(C)c1cc(N)ncn1        0.000
Cc1ncnc(N)c1N(N)C(C)C        0.429
C1CCCC(Nc2nn[nH]n2)CC1       1.045
CN(c1nn[nH]n1)C1CCCCC1       1.047
C1CN[C@@H](CCCc2nn[nH]n2)C1  1.199

C10H17N (±0.009 eV):

isomer                           relative enthalpy (eV)
C=C[C@@H]1CNC[C@H]2CCC[C@H]21    0.000
C=C[C@@H]1CNC[C@@H]2CCC[C@H]21   0.014
C=C[C@@H]1CNC[C@@H]2CCC[C@@H]21  0.052
C=C[C@@H]1CNC[C@H]2CCC[C@@H]21   0.105

C8H10OS (±0.009 eV):

isomer                    relative enthalpy (eV)
C=C(/C=C/C#CC)[S@@](C)=O  0.000
C=C(/C=C\C#CC)[S@@](C)=O  0.013

C13H17NO2 (±0.011 eV):

isomer                                    relative enthalpy (eV)
C[C@@H]1CC[C@@H](Oc2ccccc2)[C@H]1/C=N\O   0.000
C[C@@H]1CC[C@@H](Oc2ccccc2)[C@@H]1/C=N/O  0.016
C[C@@H]1CC[C@H](Oc2ccccc2)[C@@H]1/C=N\O   0.044
C[C@@H]1CC[C@H](Oc2ccccc2)[C@@H]1/C=N/O   0.061

CH4N6 (±0.014 eV):

isomer        relative enthalpy (eV)
NNc1nn[nH]n1  0.000
NNc1nnn[nH]1  0.035

C8H5N5O3S2 (±0.012 eV):

isomer                             relative enthalpy (eV)
O=C(O)/C(=C/c1cnsc1/C=N\O)c1nnsn1  0.000
O=C(O)/C(=C/c1cnsc1/C=N/O)c1nnsn1  0.019
O=C(O)/C(=C\c1cnsc1/C=N\O)c1nnsn1  0.032
O=C(O)/C(=C\c1cnsc1/C=N/O)c1nnsn1  0.078

C4H6FNO3 (±0.018 eV):

isomer                 relative enthalpy (eV)
O=CCNC(=O)OCF          0.000
N=C(CF)OCC(=O)O        0.116
O=C(O)N(CF)[C@@H]1CO1  0.718

C7H7NO2 (±0.009 eV):

isomer                       relative enthalpy (eV)
C#CC[C@@](O)(C#N)[C@H]1CO1   0.000
C#CC[C@@](O)(C#N)[C@@H]1CO1  0.020